# Computed heats of reaction (gas phase, 298.15 K, machine-learned potential, ±0.9 kcal/mol)

{"reaction": "COC(=O)CNS(=O)(=O)c1cccc(F)c1 + ClCl (chlorine) = COC(=O)C(Cl)NS(=O)(=O)c1cccc(F)c1 + Cl (hydrogen chloride)", "type": "chlorination of a saturated carbon", "reaction_enthalpy_kcal_per_mol": -25.2, "gibbs_energy_of_reaction_kcal_per_mol": -24.5}
{"reaction": "COC(=O)CNS(=O)(=O)c1cccc(F)c1 + ClCl (chlorine) = COC(=O)CNS(=O)(=O)c1ccc(Cl)c(F)c1 + Cl (hydrogen chloride)", "type": "chlorination of the aromatic ring", "reaction_enthalpy_kcal_per_mol": -25.0, "gibbs_energy_of_reaction_kcal_per_mol": -24.4}